## Calculated vibrations (gas phase, harmonic)

### O=C(O)/C=C/C=C/C=C/c1ccco1, C11H10O3

Vibrational wavenumbers, cm⁻¹: 33, 41, 49, 82, 106, 146, 177, 217, 229, 241, 329, 363, 398, 441, 504, 581, 600, 603, 662, 678, 739, 750, 771, 809, 840, 874, 882, 899, 905, 948, 949, 957, 995, 1032, 1036, 1102, 1133, 1165, 1178, 1190, 1219, 1245, 1275, 1299, 1310, 1319, 1328, 1347, 1400, 1427, 1523, 1592, 1651, 1658, 1688, 1792, 3144, 3153, 3166, 3170, 3176, 3200, 3259, 3270, 3293, 3778
Zero-point energy: 116.3 kcal/mol
Entropy at 298.15 K (vibrations below 60 cm^-1 counted as 60): 482.0 J/(mol K)
Rotational constants (GHz): 4.138, 0.155, 0.149

### O=C(O)/C=C/C=C\C=C\c1ccco1, C11H10O3

Vibrational wavenumbers, cm⁻¹: 37, 38, 44, 86, 108, 151, 186, 198, 212, 277, 324, 356, 429, 462, 500, 603, 604, 652, 663, 677, 736, 752, 778, 799, 819, 874, 882, 888, 899, 949, 960, 961, 1002, 1024, 1032, 1047, 1104, 1143, 1183, 1191, 1226, 1252, 1275, 1294, 1303, 1312, 1346, 1383, 1428, 1450, 1523, 1588, 1637, 1664, 1682, 1793, 3151, 3171, 3174, 3182, 3197, 3201, 3259, 3270, 3293, 3775
Zero-point energy: 116.5 kcal/mol
Entropy at 298.15 K (vibrations below 60 cm^-1 counted as 60): 481.7 J/(mol K)
Rotational constants (GHz): 1.618, 0.216, 0.191

### CC(=O)Oc1ccc2cccc(F)c2c1, C12H9FO2

Vibrational wavenumbers, cm⁻¹: 30, 53, 73, 89, 151, 168, 222, 245, 301, 342, 388, 426, 465, 506, 522, 536, 546, 573, 599, 634, 671, 729, 753, 761, 793, 836, 868, 892, 902, 916, 965, 974, 984, 1029, 1053, 1071, 1088, 1160, 1174, 1215, 1231, 1251, 1265, 1285, 1363, 1405, 1410, 1422, 1480, 1481, 1487, 1504, 1552, 1629, 1656, 1690, 1823, 3068, 3143, 3185, 3186, 3188, 3204, 3218, 3219, 3223
Zero-point energy: 113.3 kcal/mol
Entropy at 298.15 K (vibrations below 60 cm^-1 counted as 60): 466.6 J/(mol K)
Rotational constants (GHz): 1.414, 0.345, 0.290